Calculated vibrations (isolated molecules, harmonic)

O[C@H](/C=C/C1CC1)[C@@H]1CO1, C8H12O2:

Vibrational wavenumbers, cm⁻¹: 38, 76, 102, 124, 158, 253, 279, 311, 342, 403, 458, 486, 612, 686, 781, 786, 830, 843, 866, 890, 924, 938, 977, 992, 1002, 1036, 1052, 1076, 1105, 1132, 1160, 1162, 1180, 1205, 1213, 1221, 1255, 1272, 1298, 1328, 1364, 1403, 1425, 1458, 1474, 1514, 1531, 1730, 2972, 3127, 3140, 3145, 3149, 3150, 3161, 3170, 3227, 3232, 3246, 3784
Zero-point energy: 492.0 kJ/mol
Entropy at 298.15 K (vibrations below 60 cm^-1 counted as 60): 417.5 J/(mol K)
Rotational constants (GHz): 3.606, 0.553, 0.536

O[C@H](/C=C\C1CC1)[C@H]1CO1, C8H12O2:

Vibrational wavenumbers, cm⁻¹: 31, 72, 84, 133, 162, 244, 276, 298, 359, 401, 475, 555, 608, 698, 753, 774, 800, 827, 846, 902, 922, 947, 991, 1004, 1013, 1056, 1080, 1096, 1107, 1127, 1130, 1147, 1166, 1178, 1208, 1221, 1240, 1269, 1300, 1313, 1385, 1424, 1443, 1455, 1475, 1516, 1527, 1703, 3104, 3126, 3133, 3140, 3143, 3144, 3149, 3155, 3227, 3232, 3244, 3779
Zero-point energy: 492.4 kJ/mol
Entropy at 298.15 K (vibrations below 60 cm^-1 counted as 60): 417.1 J/(mol K)
Rotational constants (GHz): 3.508, 0.657, 0.619